Distorted molecules, calculated positions (Å) and forces (eV/Å, ±0.009). Atoms in the order of the SMILES, hydrogens last

**C#CCCC(OC)(OC)[Si](C)(C)C**

Energy above the relaxed shape: 2.599 eV

atom x y z Fx Fy Fz
C1 2.672 -0.863 -3.848 10.919 -2.959 -9.552
C2 1.845 -0.667 -3.153 -12.366 3.918 10.599
C3 0.771 -0.285 -2.131 -1.458 -0.141 -3.550
C4 1.137 -0.782 -0.815 1.797 -0.702 3.190
C5 0.031 -0.590 0.270 0.397 -0.048 -0.865
O6 -1.046 -1.398 -0.251 -0.134 -0.573 1.229
C7 -2.158 -1.507 0.643 0.276 2.223 1.063
O8 0.530 -0.964 1.540 0.032 -1.244 -0.362
C9 1.077 -2.316 1.636 -4.141 -0.019 0.660
Si10 -0.536 1.214 0.569 1.830 1.702 -0.569
C11 -1.162 1.531 2.300 -1.200 -3.692 -2.502
C12 1.078 2.305 0.389 0.744 -1.743 3.497
C13 -1.690 1.798 -0.810 -0.467 3.395 2.507
H14 3.405 -1.107 -4.572 0.128 0.042 0.053
H15 -0.230 -0.767 -2.468 1.651 0.619 0.505
H16 0.523 0.815 -2.132 0.779 -1.056 -0.177
H17 1.344 -1.925 -0.859 -0.122 1.948 0.056
H18 2.094 -0.201 -0.420 -1.757 -1.441 -0.749
H19 -2.837 -2.248 0.300 -0.268 -0.755 -0.438
H20 -1.857 -1.707 1.713 -0.130 0.059 -1.184
H21 -2.732 -0.516 0.649 0.617 -1.164 0.061
H22 0.394 -3.059 1.107 0.884 0.967 0.510
H23 1.017 -2.527 2.698 0.166 -0.124 0.070
H24 2.037 -2.404 1.303 2.549 0.021 -1.031
H25 -2.121 0.985 2.331 0.311 0.405 0.633
H26 -1.276 2.512 2.422 -0.835 4.024 0.439
H27 -0.484 1.199 3.009 1.152 -1.005 1.312
H28 1.538 2.155 -0.550 0.453 0.343 -1.131
H29 1.908 1.858 1.190 -2.087 1.056 -1.841
H30 0.936 3.357 0.689 0.036 -0.433 -0.481
H31 -2.003 2.961 -0.530 0.850 -2.761 -0.582
H32 -1.245 1.869 -1.768 0.277 -0.231 -0.930
H33 -2.616 1.284 -0.784 -0.881 -0.635 -0.439

**CCCC(=O)NCB(O)O**

Energy above the relaxed shape: 0.330 eV

atom x y z Fx Fy Fz
C1 -2.171 2.386 1.765 1.427 0.174 0.167
C2 -1.617 1.161 1.032 1.053 -0.134 1.073
C3 -0.347 1.495 0.235 0.351 -1.128 0.260
C4 0.146 0.271 -0.578 -3.968 2.360 0.337
O5 -0.649 -0.252 -1.373 0.524 -0.204 0.039
N6 1.347 -0.106 -0.348 2.494 -1.072 0.257
C7 1.984 -1.144 -1.113 1.466 -0.886 -0.081
B8 1.335 -2.608 -1.037 1.567 0.492 0.250
O9 2.184 -3.660 -0.860 0.431 0.174 -0.007
O10 0.047 -2.799 -1.147 -1.324 -1.550 0.030
H11 -2.374 3.201 1.075 -0.093 -0.006 -0.146
H12 -1.401 2.781 2.487 -0.862 -0.438 -0.505
H13 -3.079 2.137 2.280 -0.362 -0.015 0.395
H14 -1.394 0.339 1.772 -0.182 0.790 -0.685
H15 -2.323 0.769 0.343 -0.735 -0.336 -0.559
H16 -0.573 2.255 -0.491 -0.049 0.483 -0.268
H17 0.452 1.844 0.903 -0.192 0.096 -0.118
H18 1.935 0.415 0.267 -0.127 0.253 0.219
H19 3.039 -1.171 -0.792 -0.448 -0.183 0.042
H20 2.058 -0.837 -2.148 -0.239 0.106 -0.462
H21 1.746 -4.510 -0.880 -0.203 -0.074 -0.017
H22 -0.439 -2.003 -1.323 -0.529 1.100 -0.221

**C=C(CO/C=C\C=O)C(F)(F)F**

Energy above the relaxed shape: 0.488 eV

atom x y z Fx Fy Fz
C1 1.224 1.014 -0.797 0.840 -0.224 -1.813
C2 0.291 0.352 -1.472 -1.616 -0.438 1.897
C3 -1.016 -0.137 -0.811 1.889 2.583 1.826
O4 -0.982 0.042 0.635 0.131 -0.057 -1.227
C5 -0.213 -0.854 1.296 -1.081 0.288 -2.376
C6 -0.014 -0.738 2.566 0.959 -0.132 3.941
C7 -0.493 0.366 3.407 1.061 -0.474 2.704
O8 -0.257 0.460 4.635 -0.352 -0.494 -2.476
C9 0.373 -0.002 -2.890 -0.756 -1.337 -0.681
F10 -0.688 0.442 -3.574 -0.442 0.209 0.071
F11 0.384 -1.354 -3.103 -0.138 0.389 0.560
F12 1.424 0.454 -3.466 1.897 0.929 -0.951
H13 2.131 1.302 -1.334 -0.282 0.020 0.298
H14 1.159 1.240 0.228 -0.267 0.173 0.933
H15 -1.850 0.436 -1.109 -0.782 0.671 -0.524
H16 -1.196 -1.118 -1.013 -0.405 -2.863 -0.689
H17 0.153 -1.686 0.738 0.246 -0.418 -0.468
H18 0.555 -1.513 3.094 -0.235 0.391 -0.318
H19 -1.052 1.145 2.951 -0.668 0.786 -0.704

**CS(=O)(=O)c1ccc(C(N)=O)cc1**

Energy above the relaxed shape: 1.166 eV

atom x y z Fx Fy Fz
C1 -2.419 -2.557 -0.422 1.495 -1.818 1.300
S2 -2.504 -1.146 0.628 1.879 -2.137 -0.522
O3 -2.655 -1.588 1.947 0.782 -0.830 2.287
O4 -3.523 -0.358 0.144 -2.857 3.111 -2.120
C5 -0.944 -0.365 0.347 -0.304 0.834 -0.514
C6 0.135 -0.721 1.098 0.959 -1.805 1.599
C7 1.395 -0.143 0.905 -0.169 -0.348 0.814
C8 1.514 0.875 0.016 0.443 1.337 -1.567
C9 2.845 1.534 -0.245 4.911 -1.993 1.935
N10 2.916 2.815 -0.746 -5.538 -1.677 0.580
O11 3.955 0.898 0.087 -4.647 2.491 -1.549
C12 0.392 1.250 -0.733 1.000 1.572 -1.527
C13 -0.805 0.656 -0.634 -2.948 -1.644 0.988
H14 -2.297 -2.257 -1.448 0.187 0.008 -0.304
H15 -3.352 -3.101 -0.275 -0.099 0.222 -0.064
H16 -1.581 -3.270 -0.031 -1.310 1.424 -0.943
H17 0.061 -1.538 1.864 -0.152 0.968 -0.812
H18 2.257 -0.421 1.483 0.071 -0.243 0.096
H19 2.022 3.376 -0.616 2.068 -0.840 -0.438
H20 3.760 3.250 -0.728 2.655 1.349 0.143
H21 0.456 2.005 -1.518 0.376 -0.011 0.312
H22 -1.737 0.915 -1.192 1.199 0.028 0.306

**N#CCN(C=O)Cc1ccc(Cl)cc1**

Energy above the relaxed shape: 0.330 eV

atom x y z Fx Fy Fz
N1 2.668 -2.501 0.761 -0.966 0.658 -1.543
C2 2.027 -2.108 -0.140 0.963 -0.802 1.802
C3 1.105 -1.581 -1.150 0.349 1.153 0.206
N4 -0.268 -1.708 -0.716 -0.322 -0.686 -1.901
C5 -1.146 -2.350 -1.613 0.344 1.517 4.099
O6 -0.808 -2.871 -2.604 0.595 -1.217 -2.889
C7 -0.692 -1.112 0.509 -0.162 -0.098 0.913
C8 -0.435 0.369 0.597 0.544 0.075 0.372
C9 0.494 0.869 1.548 -1.156 1.067 -1.650
C10 0.746 2.247 1.607 -0.508 -0.232 -0.556
C11 0.036 3.090 0.713 1.904 -0.214 1.799
Cl12 0.382 4.789 0.781 -0.196 -0.125 -0.106
C13 -0.827 2.576 -0.197 -1.264 1.004 -1.241
C14 -1.085 1.232 -0.284 0.214 -0.877 0.712
H15 1.375 -0.498 -1.285 -0.236 -0.899 -0.075
H16 1.243 -2.123 -2.083 -0.164 0.105 -0.017
H17 -2.137 -2.376 -1.157 -0.503 0.033 -0.244
H18 -1.755 -1.311 0.647 -0.090 -0.026 -0.233
H19 -0.207 -1.627 1.344 0.127 0.126 0.019
H20 1.013 0.181 2.150 0.572 -0.619 0.778
H21 1.484 2.650 2.291 -0.195 0.027 -0.094
H22 -1.358 3.267 -0.839 0.059 -0.034 -0.072
H23 -1.815 0.844 -0.982 0.091 0.062 -0.081

**O=C(Br)CC(=O)C(=O)O**

Energy above the relaxed shape: 0.083 eV

atom x y z Fx Fy Fz
O1 0.201 -2.106 0.294 0.180 0.153 0.169
C2 -0.657 -1.570 -0.314 -0.192 -0.816 -0.207
Br3 -2.255 -2.561 -0.847 -0.030 0.031 0.037
C4 -0.678 -0.189 -0.845 0.788 1.188 -0.587
C5 0.517 0.618 -0.316 -0.149 -0.194 -0.752
O6 1.463 0.949 -1.003 -0.473 -0.138 0.505
C7 0.466 0.986 1.159 -1.485 -0.990 1.020
O8 -0.509 0.701 1.832 1.037 0.503 -0.766
O9 1.566 1.533 1.625 0.238 0.265 -0.177
H10 -0.617 -0.183 -1.948 -0.023 -0.274 0.512
H11 -1.611 0.281 -0.568 -0.198 0.122 0.175
H12 2.143 1.614 0.849 0.306 0.149 0.071